## Computed deprotonation enthalpies (gas phase, 298.15 K, ±0.4 kcal/mol)

### OCCP

ion formed,atom,deprotonation enthalpy (kcal/mol)
[O-]CCP,O,371.0

### OCCPC1CCC1

ion formed,atom,deprotonation enthalpy (kcal/mol)
[O-]CCPC1CCC1,O,368.8